Conformers, computed (gas phase, atoms numbered as in the SMILES, hydrogens last, from a machine-learned potential, ±0.004 eV)

C=CCC[C@@H]1C[C@@H](/N=N/[C@@H]2CCc3c(NC)c[nH]c32)[C@H]1C=C

conformer,shape,relative energy (eV)
1,C1-C2-C3-C4 118°; C2-C3-C4-C5 178°; C3-C4-C5-C6 -69°; C6-C7-N8-N9 -133°; N8-N9-C10-C11 -141°,0.000
2,C1-C2-C3-C4 113°; C2-C3-C4-C5 61°; C3-C4-C5-C6 -80°; C6-C7-N8-N9 -141°; N8-N9-C10-C11 -142°,0.013
3,C1-C2-C3-C4 112°; C2-C3-C4-C5 63°; C3-C4-C5-C6 -79°; C6-C7-N8-N9 -148°; N8-N9-C10-C11 161°,0.015
4,C1-C2-C3-C4 119°; C2-C3-C4-C5 -65°; C3-C4-C5-C6 -68°; C6-C7-N8-N9 -135°; N8-N9-C10-C11 -167°,0.022
5,C1-C2-C3-C4 117°; C2-C3-C4-C5 178°; C3-C4-C5-C6 173°; C6-C7-N8-N9 -155°; N8-N9-C10-C11 -151°,0.124

CC(=O)C[C@@H]1N[C@@H]1c1ccncc1

conformer,shape,relative energy (eV)
1,C1-C2-C4-C5 178°; C2-C4-C5-N6 159°; N6-C7-C8-C9 -156°,0.000
2,C1-C2-C4-C5 134°; C2-C4-C5-N6 20°; N6-C7-C8-C9 24°; hydrogen bond N6-H···O3 2.07 Å,0.037

O=C[C@@H]1CCc2c1cnc1nncnc21

conformer,shape,relative energy (eV)
1,O1-C2-C3-C4 -3°,0.000
2,O1-C2-C3-C4 -131°,0.020
3,O1-C2-C3-C4 122°,0.026

NCc1[nH]c(NO)c2nncc(CCc3cnc[nH]3)c12

conformer,shape,relative energy (eV)
1,H21-N1-C2-C3 166°; N1-C2-C3-N4 -35°; N4-C5-N6-O7 -68°; C5-N6-O7-H27 133°; C11-C12-C13-C14 85°,0.000
2,H21-N1-C2-C3 -74°; N1-C2-C3-N4 -34°; N4-C5-N6-O7 -66°; C5-N6-O7-H27 135°; C11-C12-C13-C14 106°,0.170
3,H21-N1-C2-C3 -167°; N1-C2-C3-N4 33°; N4-C5-N6-O7 -66°; C5-N6-O7-H27 134°; C11-C12-C13-C14 -103°,0.178
4,H21-N1-C2-C3 168°; N1-C2-C3-N4 -34°; N4-C5-N6-O7 -69°; C5-N6-O7-H27 134°; C11-C12-C13-C14 103°,0.213
5,H21-N1-C2-C3 -156°; N1-C2-C3-N4 21°; N4-C5-N6-O7 84°; C5-N6-O7-H27 114°; C11-C12-C13-C14 84°,0.224